Relaxed molecules, calculated positions (Å). Atoms in no particular order

atom x y z
C1 -1.146 0.327 -1.297
H2 1.321 -1.987 -1.971
C3 -0.513 -0.879 -1.937
H4 -2.776 1.266 1.532
C5 -1.760 0.232 -0.045
H6 -0.118 -0.639 2.744
H7 -1.599 3.658 -1.818
C8 -2.242 2.596 -0.067
C9 -1.641 2.702 -1.314
H10 0.950 -0.820 4.143
H11 1.507 -2.483 2.371
H12 -2.666 3.469 0.409
H13 2.187 0.023 -2.502
C14 0.911 -0.545 3.089
H15 2.851 -1.364 2.603
H16 -0.455 -0.734 -3.017
N17 1.835 -0.023 -1.557
N18 1.780 -1.120 0.856
C19 -2.302 1.357 0.564
H20 -1.111 -1.768 -1.743
H21 2.412 -0.455 0.443
H22 -1.806 -0.732 0.445
H23 1.349 0.850 -1.383
H24 1.210 0.498 2.993
C25 -1.099 1.573 -1.924
O26 -0.005 -2.438 0.396
H27 -0.646 1.658 -2.904
C28 0.841 -1.627 0.040
C29 1.818 -1.446 2.267
C30 0.909 -1.144 -1.412

Bonds of each atom but hydrogen, with their lengths:
C1: C3 1.505, C5 1.398, C25 1.396
C3: C1 1.505, H16 1.091, H20 1.089, C30 1.539
C5: C1 1.398, C19 1.389, H22 1.082
C8: C9 1.388, H12 1.081, C19 1.392
C9: H7 1.082, C8 1.388, C25 1.393
C14: H6 1.089, H10 1.090, H24 1.089, C29 1.520
N17: H13 1.009, H23 1.014, C30 1.461
N18: H21 1.006, C28 1.343, C29 1.449
C19: H4 1.082, C5 1.389, C8 1.392
C25: C1 1.396, C9 1.393, H27 1.083
O26: C28 1.225
C28: N18 1.343, O26 1.225, C30 1.532
C29: H11 1.088, C14 1.520, H15 1.089, N18 1.449
C30: H2 1.092, C3 1.539, N17 1.461, C28 1.532

Double bond: O26=C28
Aromatic bonds: C1:C5, C1:C25, C5:C19, C8:C9, C8:C19, C9:C25

SMILES: CCNC(=O)[C@H](N)Cc1ccccc1

Atoms in the order of the SMILES: C14, C29, N18, C28, O26, C30, N17, C3, C1, C25, C9, C8, C19, C5


atom x y z
H1 1.422 1.711 -0.786
C2 -2.193 1.302 1.395
Cl3 3.373 0.404 -0.608
C4 0.452 0.579 1.400
H5 -0.266 -2.974 -2.233
H6 1.484 0.933 1.405
H7 1.749 0.775 -2.265
H8 -1.262 -1.975 -1.133
H9 -2.928 2.096 1.297
O10 0.595 -1.242 -1.694
H11 -2.358 0.556 0.622
C12 1.716 0.746 -1.182
N13 0.193 -0.436 0.398
C14 0.776 -0.332 -0.724
S15 -0.570 2.060 1.207
C16 -0.260 -2.334 -1.358
H17 0.239 0.147 2.376
H18 0.125 -2.863 -0.490
H19 -2.288 0.845 2.378

Bonds of each atom but hydrogen, with their lengths:
C2: H9 1.086, H11 1.087, S15 1.801, H19 1.088
Cl3: C12 1.787
C4: H6 1.091, N13 1.450, S15 1.810, H17 1.088
O10: C14 1.342, C16 1.427
C12: H1 1.084, Cl3 1.787, H7 1.084, C14 1.502
N13: C4 1.450, C14 1.269
C14: O10 1.342, C12 1.502, N13 1.269
S15: C2 1.801, C4 1.810
C16: H5 1.084, H8 1.088, O10 1.427, H18 1.087

Double bond: N13=C14

SMILES: CO/C(CCl)=N/CSC

Atoms in the order of the SMILES: C16, O10, C14, C12, Cl3, N13, C4, S15, C2


atom x y z
H1 -2.846 1.199 1.050
C2 -0.754 1.129 0.865
O3 1.755 -1.497 1.695
C4 0.652 -0.528 -1.115
C5 0.466 -0.893 1.898
H6 -1.599 2.861 -0.081
C7 1.422 0.072 -0.028
H8 -0.199 2.181 -0.917
H9 0.030 3.103 0.565
C10 -1.934 0.668 1.283
H11 -0.580 -2.740 -3.089
H12 1.145 1.125 1.802
H13 -0.291 -1.539 1.455
C14 -0.799 -1.675 -3.033
C15 -0.008 -1.046 -1.980
H16 0.307 -0.813 2.968
C17 -0.630 2.391 0.064
H18 -1.863 -1.554 -2.837
C19 2.343 -0.987 0.587
H20 -0.576 -1.230 -4.000
H21 -2.030 -0.239 1.861
H22 2.030 0.895 -0.396
C23 0.543 0.449 1.184
O24 3.416 -1.337 0.200

Bonds of each atom but hydrogen, with their lengths:
C2: C10 1.334, C17 1.500, C23 1.499
O3: C5 1.438, C19 1.354
C4: C7 1.461, C15 1.205
C5: O3 1.438, H13 1.089, H16 1.085, C23 1.522
C7: C4 1.461, C19 1.532, H22 1.087, C23 1.544
C10: H1 1.081, C2 1.334, H21 1.080
C14: H11 1.089, C15 1.459, H18 1.089, H20 1.088
C15: C4 1.205, C14 1.459
C17: C2 1.500, H6 1.087, H8 1.092, H9 1.092
C19: O3 1.354, C7 1.532, O24 1.193
C23: C2 1.499, C5 1.522, C7 1.544, H12 1.096
O24: C19 1.193

Double bonds: C2=C10, C19=O24
Triple bond: C4#C15

SMILES: C=C(C)[C@H]1COC(=O)[C@H]1C#CC

Atoms in the order of the SMILES: C10, C2, C17, C23, C5, O3, C19, O24, C7, C4, C15, C14